## Calculated vibrations of CC(=O)c1ccc2ccc(C)nc2c1, C12H11NO (gas phase, harmonic)

Harmonic vibrations (cm^-1): 49, 61, 86, 123, 149, 165, 228, 276, 288, 327, 406, 407, 464, 476, 479, 514, 592, 617, 634, 668, 678, 757, 789, 794, 812, 866, 922, 943, 958, 972, 991, 1001, 1034, 1048, 1060, 1086, 1145, 1157, 1214, 1242, 1266, 1296, 1335, 1377, 1399, 1410, 1418, 1445, 1478, 1487, 1488, 1493, 1494, 1549, 1608, 1654, 1668, 1743, 3043, 3049, 3106, 3121, 3159, 3167, 3179, 3181, 3197, 3208, 3216
Zero-point energy: 125.4 kcal/mol
Entropy at 298.15 K (vibrations below 60 cm^-1 counted as 60): 457.6 J/(mol K)
Rotational constants (GHz): 1.696, 0.403, 0.327